Conformers (computed, isolated molecules, atoms numbered as in the SMILES, hydrogens last, ±0.1 kcal/mol):

COC(=O)N(C(=O)O)C1CC1

conformer: shape | energy above the lowest (kcal/mol)
1: C1-O2-C3-O4 -1°; O2-C3-N5-C6 166°; C3-N5-C6-O7 -167°; N5-C6-O8-H15 -4°; C3-N5-C9-C10 -63°; hydrogen bond O8-H···O4 1.65 Å | 0.00
2: C1-O2-C3-O4 0°; O2-C3-N5-C6 179°; C3-N5-C6-O7 -180°; N5-C6-O8-H15 0°; C3-N5-C9-C10 -38°; hydrogen bond O8-H···O4 1.61 Å | 3.56
3: C1-O2-C3-O4 3°; O2-C3-N5-C6 22°; C3-N5-C6-O7 161°; N5-C6-O8-H15 3°; C3-N5-C9-C10 131° | 5.02

COC(=O)N(C(=O)O)c1ccc(C)cc1

1: C1-O2-C3-O4 1°; O2-C3-N5-C6 180°; C3-N5-C6-O7 -180°; N5-C6-O8-H19 0°; C3-N5-C9-C10 -88°; hydrogen bond O8-H···O4 1.65 Å | 0.00
2: C1-O2-C3-O4 0°; O2-C3-N5-C6 1°; C3-N5-C6-O7 -180°; N5-C6-O8-H19 0°; C3-N5-C9-C10 95° | 5.93
3: C1-O2-C3-O4 -1°; O2-C3-N5-C6 -8°; C3-N5-C6-O7 -5°; N5-C6-O8-H19 179°; C3-N5-C9-C10 -86° | 6.79
4: C1-O2-C3-O4 -1°; O2-C3-N5-C6 169°; C3-N5-C6-O7 -9°; N5-C6-O8-H19 178°; C3-N5-C9-C10 95° | 7.17

COC(=O)N(C(=O)O)c1ccncc1

1: C1-O2-C3-O4 0°; O2-C3-N5-C6 178°; C3-N5-C6-O7 -179°; N5-C6-O8-H18 0°; C3-N5-C9-C10 101°; hydrogen bond O8-H···O4 1.66 Å | 0.00
2: C1-O2-C3-O4 -1°; O2-C3-N5-C6 175°; C3-N5-C6-O7 175°; N5-C6-O8-H18 -180°; C3-N5-C9-C10 99° | 6.29
3: C1-O2-C3-O4 -2°; O2-C3-N5-C6 171°; C3-N5-C6-O7 -7°; N5-C6-O8-H18 179°; C3-N5-C9-C10 96° | 6.90
4: C1-O2-C3-O4 5°; O2-C3-N5-C6 24°; C3-N5-C6-O7 -166°; N5-C6-O8-H18 -180°; C3-N5-C9-C10 52° | 6.94

COC(=O)N(CF)C(=O)O

1: C1-O2-C3-O4 -1°; O2-C3-N5-C6 -4°; C3-N5-C6-F7 -79°; C3-N5-C8-O9 177°; N5-C8-O10-H16 2°; hydrogen bond O10-H···O4 1.65 Å | 0.00
2: C1-O2-C3-O4 -1°; O2-C3-N5-C6 -177°; C3-N5-C6-F7 85°; C3-N5-C8-O9 -177°; N5-C8-O10-H16 -1° | 4.94
3: C1-O2-C3-O4 0°; O2-C3-N5-C6 -170°; C3-N5-C6-F7 85°; C3-N5-C8-O9 -171°; N5-C8-O10-H16 179° | 6.11
4: C1-O2-C3-O4 -1°; O2-C3-N5-C6 1°; C3-N5-C6-F7 -82°; C3-N5-C8-O9 178°; N5-C8-O10-H16 180° | 6.29
5: C1-O2-C3-O4 -1°; O2-C3-N5-C6 -177°; C3-N5-C6-F7 91°; C3-N5-C8-O9 5°; N5-C8-O10-H16 180° | 6.31

COC(=O)N(Cc1ccccc1)C(=O)O

1: C1-O2-C3-O4 2°; O2-C3-N5-C6 3°; C3-N5-C6-C7 79°; N5-C6-C7-C8 72°; C3-N5-C13-O14 -176°; hydrogen bond O15-H···O4 1.64 Å | 0.00
2: C1-O2-C3-O4 2°; O2-C3-N5-C6 2°; C3-N5-C6-C7 78°; N5-C6-C7-C8 66°; C3-N5-C13-O14 -177°; hydrogen bond O15-H···O4 1.64 Å | 0.00
3: C1-O2-C3-O4 0°; O2-C3-N5-C6 -178°; C3-N5-C6-C7 87°; N5-C6-C7-C8 86°; C3-N5-C13-O14 -178° | 4.61

COC(=O)N(OC(F)(F)F)C(=O)O

1: C1-O2-C3-O4 2°; O2-C3-N5-O6 -9°; C3-N5-O6-C7 104°; N5-O6-C7-F8 60°; C3-N5-C11-O12 161°; hydrogen bond O13-H···O4 1.69 Å | 0.00
2: C1-O2-C3-O4 2°; O2-C3-N5-O6 177°; C3-N5-O6-C7 104°; N5-O6-C7-F8 -180°; C3-N5-C11-O12 154° | 5.02
3: C1-O2-C3-O4 3°; O2-C3-N5-O6 -180°; C3-N5-O6-C7 101°; N5-O6-C7-F8 62°; C3-N5-C11-O12 -22° | 5.23
4: C1-O2-C3-O4 -1°; O2-C3-N5-O6 13°; C3-N5-O6-C7 -108°; N5-O6-C7-F8 -179°; C3-N5-C11-O12 -151° | 5.32